Computed tautomers (gas phase, 298.15 K, from a machine-learned potential, ±0.5 kcal/mol):

tautomer A	tautomer B	ΔH (A to B) (kcal/mol)	ΔG (A to B) (kcal/mol)
CC#CC(C=O)C=CC#N	CC#CC(C=CC#N)=CO	-6.1	-5.3